Electron affinities of radicals, calculated (isolated molecules, 298.15 K, from a machine-learned potential, ±0.5 kcal/mol)

radical,anion,electron affinity (kcal/mol)
[CH2]C(=O)c1c[nH]cn1,[CH2-]C(=O)c1c[nH]cn1,39.8
CC(=O)C1=C[N]C=N1,CC(=O)c1c[n-]cn1,75.0
O=C[CH]SC[N+](=O)[O-],O=C[CH-]SC[N+](=O)[O-],59.3
[NH]C(=O)CN=CCBr,[NH-]C(=O)CN=CCBr,75.0
[NH]C(=S)CCCO,[NH-]C(=S)CCCO,67.9